**Bonds broken and formed, computed (isolated molecules, 298.15 K, bond dissociation enthalpies in kcal/mol, from a machine-learned potential, ±0.5 kcal/mol)**

N#Cc1ccccc1Cl + Br (hydrogen bromide) -> N#Cc1ccccc1Br + Cl (hydrogen chloride); broken C-Cl in N#Cc1ccccc1Cl 96.5, Br-H in Br (hydrogen bromide) 87.2; formed C-Br in N#Cc1ccccc1Br 81.7, Cl-H in Cl (hydrogen chloride) 103.0; ΔH 183.7 - 184.7 = -1.0 kcal/mol